## Geometry (calculated, isolated molecules, Å, at the energy minimum)

### F[C@@H](Br)CBr, C2H3Br2F

8
F[C@@H](Br)CBr C2H3Br2F
F -1.02 0.95 -1.05
C 0.15 0.51 -0.51
Br 1.04 2.02 0.34
C -0.11 -0.53 0.54
Br -0.85 -2.12 -0.28
H 0.80 0.17 -1.31
H 0.82 -0.82 1.02
H -0.83 -0.17 1.26

Rotational constants (GHz): 7.028, 0.596, 0.559

### CP(C)[SiH2]CS(C)(=O)=O, C4H13O2PSSi

22
CP(C)[SiH2]CS(C)(=O)=O C4H13O2PSSi
C 0.06 1.77 2.03
P -1.24 2.06 0.74
C -0.21 2.53 -0.71
Si -1.86 -0.03 0.28
C -0.56 -1.43 0.22
S 0.77 -1.10 -0.88
C 1.57 -2.66 -1.12
O 1.71 -0.24 -0.21
O 0.22 -0.69 -2.14
H 0.46 2.73 2.34
H 0.88 1.15 1.66
H -0.39 1.30 2.90
H -0.82 2.49 -1.61
H 0.66 1.89 -0.84
H 0.12 3.56 -0.57
H -2.75 -0.47 1.38
H -2.61 -0.05 -0.99
H -1.07 -2.33 -0.14
H -0.14 -1.62 1.20
H 0.87 -3.35 -1.59
H 2.41 -2.46 -1.78
H 1.91 -3.04 -0.16

Rotational constants (GHz): 1.692, 0.650, 0.608

### C=C[C@@H](N)OC(=O)CN, C5H10N2O2

19
C=C[C@@H](N)OC(=O)CN C5H10N2O2
C 0.49 0.91 3.34
C 0.71 0.98 2.03
C 0.54 -0.17 1.09
N -0.24 -1.22 1.63
O -0.05 0.45 -0.12
C -0.00 -0.31 -1.22
O 0.46 -1.43 -1.25
C -0.56 0.41 -2.41
N -0.91 -0.55 -3.45
H 0.17 -0.02 3.80
H 0.65 1.76 3.98
H 1.05 1.90 1.58
H 1.50 -0.57 0.77
H -0.29 -1.99 0.98
H -1.17 -0.91 1.87
H 0.21 1.14 -2.71
H -1.43 0.98 -2.10
H -0.93 -0.10 -4.35
H -0.21 -1.28 -3.47

Rotational constants (GHz): 4.648, 0.781, 0.711

### CO[C@@H]1O[C@@H](F)[C@@H]2CC[C@@H](B(O)O)C[C@@H]12, C9H16BFO4

31
CO[C@@H]1O[C@@H](F)[C@@H]2CC[C@@H](B(O)O)C[C@@H]12 C9H16BFO4
C -1.09 3.84 1.35
O -0.25 2.73 1.08
C -0.95 1.57 0.82
O -1.60 1.12 2.03
C -1.59 -0.27 2.10
F -2.89 -0.74 2.15
C -0.91 -0.76 0.83
C -0.11 -2.05 0.83
C 0.50 -2.23 -0.56
C 1.32 -1.02 -1.03
B 1.96 -1.27 -2.45
O 1.98 -0.35 -3.46
O 2.53 -2.49 -2.69
C 0.52 0.29 -0.93
C -0.03 0.43 0.47
H -0.44 4.70 1.47
H -1.66 3.67 2.26
H -1.78 4.01 0.52
H -1.72 1.75 0.06
H -1.12 -0.59 3.03
H -1.70 -0.84 0.08
H 0.69 -1.99 1.58
H -0.74 -2.90 1.09
H -0.31 -2.41 -1.27
H 1.13 -3.12 -0.58
H 2.17 -0.92 -0.34
H 1.56 0.47 -3.23
H 2.90 -2.53 -3.58
H -0.31 0.28 -1.65
H 1.15 1.15 -1.17
H 0.80 0.49 1.18

Rotational constants (GHz): 0.942, 0.344, 0.264

### CO[C@@H]1O[C@@H](F)[C@H]2CC[C@H](B(O)O)C[C@H]12, C9H16BFO4

31
CO[C@@H]1O[C@@H](F)[C@H]2CC[C@H](B(O)O)C[C@H]12 C9H16BFO4
C 2.50 -1.41 2.72
O 1.47 -0.95 1.87
C 1.84 -0.93 0.53
O 2.88 0.05 0.32
C 2.36 1.18 -0.31
F 2.72 1.15 -1.65
C 0.85 1.06 -0.19
C -0.04 1.80 -1.17
C -1.49 1.38 -0.90
C -1.70 -0.14 -0.93
B -3.20 -0.58 -0.67
O -4.26 0.28 -0.66
O -3.45 -1.90 -0.45
C -0.73 -0.87 0.02
C 0.69 -0.45 -0.32
H 3.35 -0.73 2.70
H 2.83 -2.41 2.42
H 2.09 -1.45 3.72
H 2.27 -1.89 0.24
H 2.82 2.07 0.11
H 0.60 1.35 0.83
H 0.06 2.88 -1.07
H 0.24 1.53 -2.19
H -1.79 1.77 0.08
H -2.14 1.86 -1.64
H -1.46 -0.48 -1.95
H -4.01 1.19 -0.80
H -4.39 -2.06 -0.32
H -0.86 -1.95 -0.08
H -0.95 -0.61 1.06
H 0.91 -0.72 -1.35

Rotational constants (GHz): 0.948, 0.365, 0.288